Isomers (computed, isolated molecules, 298.15 K)

C8H16OSi (±0.5 kcal/mol)

isomer,ΔH relative to the lowest isomer listed (kcal/mol)
C1CC(CO[SiH2]C2CC2)C1,46.2
C=CC[SiH2]OCC1CCC1,40.0
C[Si](C)(C)C(=O)C1CCC1,30.7
CC(=O)C[Si](C)(C)C1CC1,22.0
CC(=O)C1([Si](C)(C)C)CC1,21.8
C[Si](C)(C)[C@@H]1CCCC1=O,0.0

C10H20N2 (±0.2 kcal/mol)

isomer,ΔH relative to the lowest isomer listed (kcal/mol)
C1CC[C@@H]2NCCC[C@@H]2CNC1,1.9
C1CC[C@@H]2NCCC[C@H]2CNC1,0.0

C6H10N2O2 (±0.2 kcal/mol)

isomer,ΔH relative to the lowest isomer listed (kcal/mol)
NC(=O)/C(CC1CC1)=N\O,3.6
NC(=O)/C(CC1CC1)=N/O,0.0

C3H4N2S (±0.16 kcal/mol)

isomer,ΔH relative to the lowest isomer listed (kcal/mol)
N#CC/N=C/S,0.1
N#CC/N=C\S,0.0

C11H21N (±0.2 kcal/mol)

isomer,ΔH relative to the lowest isomer listed (kcal/mol)
CC(C)(C)[C@@H]1CN[C@H]2CCC[C@@H]21,14.0
CC(C)(C)[C@@H]1CN[C@@H]2CCC[C@@H]12,10.4
CC(C)(C)[C@@H]1CN[C@@H]2CCC[C@H]12,4.1
CC(C)(C)[C@@H]1CN[C@H]2CCC[C@H]21,0.0

C12H13NO (±0.2 kcal/mol)

isomer,ΔH relative to the lowest isomer listed (kcal/mol)
C#C/C(Cc1ccc(OC)cc1)=N/C,4.2
C#C/C(Cc1ccc(OC)cc1)=N\C,0.0

C8H7NO5 (±0.2 kcal/mol)

isomer,ΔH relative to the lowest isomer listed (kcal/mol)
O=C(/C=C(/O)[N+](=O)[O-])Cc1ccco1,8.1
O=C(/C=C(\O)[N+](=O)[O-])Cc1ccco1,0.0

C13H13N7O3 (±0.3 kcal/mol)

isomer,ΔH relative to the lowest isomer listed (kcal/mol)
CCCO/C=C(/NC(=O)c1cnnc2cc[nH]c12)c1nnon1,1.0
CCCO/C=C(\NC(=O)c1cnnc2cc[nH]c12)c1nnon1,0.0